Isomers of C16H27N3O3SSi (calculated, isolated molecules, 298.15 K, from a machine-learned potential, ±0.015 eV):

isomer,relative enthalpy (eV)
COC[Si@](C)(CNC(C)=O)c1nc(C)sc1OC/N=C/C1CCC1,0.000
COC[Si@](C)(CNC(C)=O)c1nc(C)sc1OC/N=C\C1CCC1,0.216